## Calculated isomers (gas phase, 298.15 K)

### C10H14ClN5O3S2 (±0.013 eV)

isomer: relative enthalpy (eV)
O=C(Nc1sncc1Cl)[C@H]1SCN[C@H](/C=N\O)C[C@H]1NO: 0.118
O=C(Nc1sncc1Cl)[C@H]1SCN[C@H](/C=N\O)C[C@@H]1NO: 0.032
O=C(Nc1sncc1Cl)[C@H]1SCN[C@H](/C=N/O)C[C@@H]1NO: 0.026
O=C(Nc1sncc1Cl)[C@H]1SCN[C@@H](/C=N/O)C[C@@H]1NO: 0.000

### C16H16O (±0.012 eV)

CCOc1ccccc1/C=C\c1ccccc1: 0.095
CCOc1ccccc1/C=C/c1ccccc1: 0.000

### C6H17O3PSi (±0.02 eV)

COP(OC)OC[Si](C)(C)C: 1.798
COP(=O)(C[Si](C)(C)C)OC: 0.000

### C15H16 (±0.011 eV)

C#CC/C=C(/c1ccc(C)cc1)C1CC1: 0.031
C#CC/C=C(\c1ccc(C)cc1)C1CC1: 0.000

### C10H18 (±0.009 eV)

CC(C)(C)/C=C\CC1CC1: 0.179
CC(C)(C)/C=C/CC1CC1: 0.000

### C7H15NS (±0.008 eV)

CN(C)[C@H]1CC[C@H](S)C1: 0.024
CN(C)[C@H]1CC[C@@H](S)C1: 0.000